**Isomers of C11H9N5O2, computed (isolated molecules, 298.15 K, ±0.03 eV)**

isomer: ΔH relative to the lowest isomer listed (eV)
C#CCOc1nnn(C(=O)Nc2ccccc2)n1: 0.000
O=C(c1ccnnc1)c1nnnc2c1CCCO2: 0.097